# Conformers, calculated (gas phase, atoms numbered as in the SMILES, hydrogens last, machine-learned potential, ±0.4 kJ/mol)

## O=C(O)c1ccc(Br)nn1

conformer: shape | ΔE (kJ/mol)
- 1: O1-C2-O3-H11 180°; O1-C2-C4-C5 0°; hydrogen bond O3-H···N10 2.01 Å | 0.0
- 2: O1-C2-O3-H11 0°; O1-C2-C4-C5 0° | 13.8
- 3: O1-C2-O3-H11 0°; O1-C2-C4-C5 -180° | 21.3

## O=C(O)c1ccc(C(F)(F)F)nn1

- 1: O1-C2-O3-H14 180°; O1-C2-C4-C5 0°; C6-C7-C8-F9 -119°; hydrogen bond O3-H···N13 2.01 Å | 0.0
- 2: O1-C2-O3-H14 0°; O1-C2-C4-C5 1°; C6-C7-C8-F9 -120° | 13.0
- 3: O1-C2-O3-H14 0°; O1-C2-C4-C5 -179°; C6-C7-C8-F9 -121° | 20.5